**Calculated enthalpies of isomers (isolated molecules, 298.15 K)**

C4H9NO5S (±0.02 eV)

isomer                             ΔH relative to the lowest isomer listed (eV)
CS(=O)(=O)CNC(=O)OCO               0.000
CC(=O)OCNS(=O)(=O)CO               0.293
CS(=O)(=O)C[C@@H](O)C[N+](=O)[O-]  3.218

C10H14N2 (±0.02 eV)

isomer                 ΔH relative to the lowest isomer listed (eV)
C=Cc1cc(N)nc(C(C)C)c1  0.000
C=Cc1cnc(C(C)(C)C)nc1  0.430
C=Cc1ncc(C(C)(C)C)cn1  0.449
C=Cc1cnc(C(C)(C)C)cn1  0.549
CC(C)c1cnc(C2CC2)nc1   0.737
CC(C)c1ncc(C2CC2)cn1   0.829
CC(C)c1cnc(C2CC2)cn1   0.855
CN(C)c1ncccc1C1CC1     1.296

C6H11BrO2S (±0.009 eV)

isomer                            ΔH relative to the lowest isomer listed (eV)
C[S@@](=O)CC[C@@H](Br)[C@@H]1CO1  0.000
C[S@@](=O)CC[C@H](Br)[C@@H]1CO1   0.009
C[S@@](=O)CC[C@H](Br)[C@H]1CO1    0.010
C[S@@](=O)CC[C@@H](Br)[C@H]1CO1   0.031